## Computed vibrations (isolated molecules, harmonic)

### CN(C)[C@@H]1CC[C@@H]1c1ccncc1, C11H16N2

Harmonic vibrations (cm^-1): 26, 70, 87, 140, 169, 202, 253, 262, 267, 324, 336, 372, 385, 470, 482, 552, 600, 674, 703, 746, 765, 775, 826, 876, 889, 939, 962, 976, 989, 1000, 1006, 1018, 1060, 1070, 1094, 1105, 1110, 1121, 1128, 1187, 1212, 1228, 1242, 1246, 1249, 1270, 1273, 1276, 1297, 1324, 1350, 1379, 1395, 1441, 1448, 1471, 1482, 1493, 1501, 1504, 1507, 1518, 1533, 1605, 1647, 2910, 2934, 2940, 3070, 3073, 3080, 3081, 3082, 3123, 3127, 3130, 3139, 3167, 3171, 3186, 3216
Zero-point energy: 665.9 kJ/mol
Entropy at 298.15 K (vibrations below 60 cm^-1 counted as 60): 451.1 J/(mol K)
Rotational constants (GHz): 1.342, 0.574, 0.509

### CN(C)[C@@H]1CC[C@H]1c1ccncc1, C11H16N2

Harmonic vibrations (cm^-1): 39, 64, 68, 136, 175, 190, 259, 261, 281, 320, 328, 369, 386, 459, 490, 552, 573, 640, 678, 752, 779, 798, 837, 884, 914, 936, 948, 980, 988, 1003, 1010, 1024, 1069, 1084, 1090, 1093, 1110, 1126, 1131, 1186, 1219, 1226, 1242, 1246, 1256, 1259, 1264, 1268, 1296, 1322, 1344, 1375, 1407, 1441, 1448, 1471, 1487, 1492, 1501, 1506, 1509, 1518, 1532, 1607, 1647, 2911, 2937, 2943, 3064, 3069, 3072, 3080, 3080, 3126, 3127, 3129, 3139, 3168, 3168, 3186, 3189
Zero-point energy: 665.6 kJ/mol
Entropy at 298.15 K (vibrations below 60 cm^-1 counted as 60): 455.1 J/(mol K)
Rotational constants (GHz): 1.509, 0.490, 0.434

### C=C(S)/C=C/[N+](=O)[O-], C4H5NO2S

Harmonic vibrations (cm^-1): 52, 124, 140, 183, 239, 254, 357, 448, 498, 533, 678, 688, 746, 761, 870, 934, 953, 985, 994, 997, 1241, 1273, 1303, 1386, 1434, 1585, 1627, 1689, 2691, 3155, 3189, 3257, 3264
Zero-point energy: 230.4 kJ/mol
Entropy at 298.15 K (vibrations below 60 cm^-1 counted as 60): 381.5 J/(mol K)
Rotational constants (GHz): 3.802, 0.842, 0.693